## Reaction enthalpies from bond strengths, calculated (isolated molecules, 298.15 K, bond dissociation enthalpies in kJ/mol, machine-learned potential, ±2 kJ/mol)

FC(F)(F)N1CC1Cl + methane (C) → fluoromethane (CF) + FC(F)N1CC1Cl; broken F-C in FC(F)(F)N1CC1Cl 526, C-H in methane (C) 438; formed F-C in fluoromethane (CF) 461, C-H in FC(F)N1CC1Cl 426; ΔH 964 - 887 = 77 kJ/mol

fluorobenzene (Fc1ccccc1) + hydrogen peroxide (OO) → water (O) + Oc1ccccc1F; broken H-C in fluorobenzene (Fc1ccccc1) 482, O-O in hydrogen peroxide (OO) 210; formed H-O in water (O) 496, C-O in Oc1ccccc1F 473; ΔH 692 - 969 = -277 kJ/mol

CC(C)(C)c1ccncc1 + hydrogen peroxide (OO) → tert-butanol (CC(C)(C)O) + Oc1ccncc1; broken C-C in CC(C)(C)c1ccncc1 412, O-O in hydrogen peroxide (OO) 210; formed C-O in tert-butanol (CC(C)(C)O) 402, C-O in Oc1ccncc1 470; ΔH 622 - 872 = -250 kJ/mol